**Computed vibrations (isolated molecules, harmonic)**

C[C@@H]([C@@H]([C@H](Br)O[C@H]1CCCCN1)P(C)C)n1nnnc1N, C12H24BrN6OP

Harmonic vibrations (cm^-1): 25, 32, 43, 58, 69, 77, 88, 98, 119, 139, 148, 156, 173, 187, 191, 202, 215, 228, 246, 275, 278, 285, 293, 308, 345, 356, 379, 408, 435, 452, 473, 504, 534, 550, 578, 656, 686, 696, 700, 723, 728, 770, 786, 814, 826, 834, 842, 867, 885, 895, 903, 916, 946, 961, 970, 991, 1002, 1022, 1068, 1074, 1088, 1098, 1100, 1113, 1128, 1153, 1157, 1162, 1172, 1172, 1182, 1216, 1246, 1264, 1285, 1293, 1295, 1306, 1322, 1331, 1336, 1346, 1352, 1364, 1374, 1382, 1391, 1406, 1411, 1425, 1437, 1466, 1470, 1478, 1481, 1482, 1492, 1501, 1506, 1510, 1512, 1516, 1532, 1607, 1672, 2913, 2941, 3010, 3021, 3041, 3044, 3046, 3053, 3065, 3079, 3083, 3090, 3093, 3098, 3108, 3122, 3124, 3140, 3143, 3149, 3178, 3511, 3525, 3622
Zero-point energy: 994 kJ/mol
Entropy at 298.15 K (vibrations below 60 cm^-1 counted as 60): 667.9 J/(mol K)
Rotational constants (GHz): 0.326, 0.189, 0.156

C[C@@H]([C@H](C)[C@]1(Br)CCc2[nH]ccc2C1)[N+](=O)[O-], C12H17BrN2O2

Harmonic vibrations (cm^-1): 39, 46, 64, 71, 115, 132, 163, 173, 218, 249, 258, 260, 290, 300, 312, 322, 329, 378, 389, 455, 469, 478, 506, 569, 591, 632, 647, 690, 711, 719, 740, 754, 827, 850, 862, 895, 900, 924, 952, 978, 1001, 1031, 1042, 1069, 1085, 1106, 1111, 1130, 1147, 1167, 1189, 1205, 1213, 1245, 1258, 1265, 1284, 1316, 1340, 1352, 1358, 1375, 1392, 1393, 1415, 1420, 1426, 1449, 1478, 1486, 1493, 1498, 1506, 1516, 1520, 1525, 1532, 1607, 1654, 2995, 3026, 3032, 3047, 3055, 3061, 3070, 3094, 3116, 3118, 3137, 3141, 3148, 3153, 3244, 3274, 3686
Zero-point energy: 743 kJ/mol
Entropy at 298.15 K (vibrations below 60 cm^-1 counted as 60): 540.4 J/(mol K)
Rotational constants (GHz): 0.636, 0.256, 0.231

C[C@H]([C@H](C)[C@]1(Br)CCc2[nH]ccc2C1)[N+](=O)[O-], C12H17BrN2O2

Harmonic vibrations (cm^-1): 16, 49, 52, 96, 118, 145, 169, 191, 215, 224, 254, 264, 272, 285, 296, 326, 331, 349, 404, 424, 450, 494, 531, 577, 610, 632, 648, 695, 697, 720, 753, 775, 812, 849, 854, 900, 904, 923, 951, 977, 998, 1003, 1050, 1067, 1082, 1093, 1105, 1134, 1141, 1183, 1186, 1196, 1207, 1248, 1253, 1270, 1307, 1316, 1343, 1354, 1372, 1373, 1383, 1398, 1407, 1421, 1431, 1450, 1474, 1486, 1492, 1496, 1502, 1509, 1514, 1520, 1531, 1606, 1649, 3009, 3031, 3035, 3037, 3056, 3065, 3068, 3091, 3101, 3133, 3136, 3142, 3146, 3156, 3246, 3274, 3687
Zero-point energy: 743 kJ/mol
Entropy at 298.15 K (vibrations below 60 cm^-1 counted as 60): 538.6 J/(mol K)
Rotational constants (GHz): 0.581, 0.278, 0.242

C[C@@H]([C@H](CN)P(C)C)n1ncnn1, C7H16N5P

Harmonic vibrations (cm^-1): 31, 59, 86, 98, 133, 170, 183, 216, 221, 245, 251, 264, 282, 290, 297, 320, 375, 456, 465, 553, 683, 715, 717, 726, 730, 762, 836, 857, 878, 889, 895, 922, 957, 970, 1004, 1022, 1044, 1080, 1094, 1123, 1138, 1165, 1169, 1195, 1223, 1266, 1288, 1317, 1318, 1332, 1337, 1378, 1391, 1396, 1409, 1425, 1464, 1475, 1476, 1493, 1494, 1501, 1510, 1544, 1657, 3016, 3025, 3031, 3033, 3050, 3076, 3112, 3112, 3116, 3131, 3132, 3143, 3154, 3292, 3497, 3589
Zero-point energy: 645 kJ/mol
Entropy at 298.15 K (vibrations below 60 cm^-1 counted as 60): 497.6 J/(mol K)
Rotational constants (GHz): 1.038, 0.570, 0.426

C[C@@](/C(Cl)=N/O)(c1cn([C@](N)(C=O)C(F)F)nn1)c1nnno1, C9H9ClF2N8O3

Harmonic vibrations (cm^-1): 10, 23, 37, 46, 60, 69, 72, 83, 92, 114, 157, 192, 214, 226, 234, 246, 271, 279, 292, 312, 322, 324, 334, 352, 368, 383, 421, 429, 446, 482, 526, 566, 587, 648, 681, 686, 697, 713, 742, 775, 785, 799, 833, 854, 871, 916, 974, 977, 1006, 1023, 1034, 1044, 1049, 1065, 1071, 1112, 1139, 1148, 1155, 1179, 1215, 1245, 1280, 1308, 1326, 1342, 1376, 1385, 1405, 1408, 1418, 1420, 1438, 1470, 1495, 1501, 1577, 1586, 1650, 1689, 1796, 3006, 3061, 3143, 3148, 3172, 3333, 3525, 3624, 3826
Zero-point energy: 561 kJ/mol
Entropy at 298.15 K (vibrations below 60 cm^-1 counted as 60): 646.4 J/(mol K)
Rotational constants (GHz): 0.408, 0.143, 0.127

C[C@@](/C(Cl)=N\O)(c1cn([C@@](N)(C=O)C(F)F)nn1)c1nnno1, C9H9ClF2N8O3

Harmonic vibrations (cm^-1): 7, 29, 43, 54, 70, 76, 81, 99, 108, 113, 166, 202, 215, 228, 237, 248, 261, 271, 280, 295, 300, 344, 346, 369, 375, 391, 402, 429, 466, 490, 520, 529, 577, 626, 649, 681, 682, 687, 725, 753, 761, 810, 812, 850, 878, 939, 961, 977, 983, 1019, 1034, 1046, 1063, 1070, 1078, 1125, 1132, 1144, 1153, 1194, 1202, 1242, 1280, 1288, 1324, 1360, 1378, 1384, 1388, 1405, 1422, 1424, 1430, 1463, 1500, 1504, 1565, 1574, 1636, 1663, 1796, 3042, 3071, 3124, 3158, 3172, 3300, 3531, 3635, 3836
Zero-point energy: 560 kJ/mol
Entropy at 298.15 K (vibrations below 60 cm^-1 counted as 60): 640.3 J/(mol K)
Rotational constants (GHz): 0.403, 0.168, 0.140